# Effects of one substituent, computed (gas phase, 298.15 K, ±0.02 eV)

## Bond dissociation enthalpy

substituent: molecule | product | bond dissociation enthalpy (eV)
- H: OC(O)Cc1ccc(F)cc1 | OC(O)[CH]c1ccc(F)cc1 + [H] | 3.932
- dihydroxyboryl: OB(O)C(O)(O)Cc1ccc(F)cc1 | OB(O)C(O)(O)[CH]c1ccc(F)cc1 + [H] | 3.937
- chloromethyl: OC(O)(CCl)Cc1ccc(F)cc1 | OC(O)([CH]c1ccc(F)cc1)CCl + [H] | 3.948
- propynyl: CC#CC(O)(O)Cc1ccc(F)cc1 | CC#CC(O)(O)[CH]c1ccc(F)cc1 + [H] | 3.956
- propargyl: C#CCC(O)(O)Cc1ccc(F)cc1 | C#CCC(O)(O)[CH]c1ccc(F)cc1 + [H] | 3.962
- tert-butyl: CC(C)(C)C(O)(O)Cc1ccc(F)cc1 | CC(C)(C)C(O)(O)[CH]c1ccc(F)cc1 + [H] | 3.965

- methyl: CCNC(=O)NCC(N)=O | CC[N]C(=O)NCC(N)=O + [H] | 4.408
- methylthio: CSCNC(=O)NCC(N)=O | CSC[N]C(=O)NCC(N)=O + [H] | 4.422
- cyano: N#CCNC(=O)NCC(N)=O | N#CC[N]C(=O)NCC(N)=O + [H] | 4.469
- acetyl: CC(=O)CNC(=O)NCC(N)=O | CC(=O)C[N]C(=O)NCC(N)=O + [H] | 4.476
- cyclopropyl: NC(=O)CNC(=O)NCC1CC1 | NC(=O)CNC(=O)[N]CC1CC1 + [H] | 4.479
- vinyl: C=CCNC(=O)NCC(N)=O | C=CC[N]C(=O)NCC(N)=O + [H] | 4.481
- bromo: NC(=O)CNC(=O)NCBr | NC(=O)CNC(=O)[N]CBr + [H] | 4.513
- methoxy: COCNC(=O)NCC(N)=O | COC[N]C(=O)NCC(N)=O + [H] | 4.525
- fluoro: NC(=O)CNC(=O)NCF | NC(=O)CNC(=O)[N]CF + [H] | 4.560
- aminomethyl: NCCNC(=O)NCC(N)=O | NCC[N]C(=O)NCC(N)=O + [H] | 4.579
- acetoxy: CC(=O)OCNC(=O)NCC(N)=O | CC(=O)OC[N]C(=O)NCC(N)=O + [H] | 4.621
- acetamido: CC(=O)NCNC(=O)NCC(N)=O | CC(=O)NC[N]C(=O)NCC(N)=O + [H] | 4.638

## Oxime formation with NO

substituent: molecule | product | reaction enthalpy (eV)
- H: CN(C)C(=O)C=O | CN(C)C(=O)C=NO + O | -0.628
- chloromethyl: CN(C)C(=O)C(=O)CCl | CN(C)C(=O)C(CCl)=NO + O | -0.599
- 4-(trifluoromethyl)phenyl: CN(C)C(=O)C(=O)c1ccc(C(F)(F)F)cc1 | CN(C)C(=O)C(=NO)c1ccc(C(F)(F)F)cc1 + O | -0.550
- benzyl: CN(C)C(=O)C(=O)Cc1ccccc1 | CN(C)C(=O)C(Cc1ccccc1)=NO + O | -0.546
- ethyl: CCC(=O)C(=O)N(C)C | CCC(=NO)C(=O)N(C)C + O | -0.496
- 4-methoxyphenyl: COc1ccc(C(=O)C(=O)N(C)C)cc1 | COc1ccc(C(=NO)C(=O)N(C)C)cc1 + O | -0.483